Computed positions (Å) and forces (eV/Å, ±0.009), one bond to hydrogen stretched or pressed. Atoms in the order of the SMILES, hydrogens last

molecule,bond,relaxed length (Å),length (Å),"force on H, away from its neighbour (eV/Å)",energy above the relaxed shape (eV)
[SiH3]/C=C/[C@@H]1C[C@@H]1C1CC1,Si1–H12,1.478,1.360,2.807,0.151
C=C(C)[C@@H]1CC[C@@H](CC#N)C1=O,C6–H21,1.092,1.005,3.653,0.146

[SiH3]/C=C/[C@@H]1C[C@@H]1C1CC1:

Si1: at (-0.306, 2.909, 2.193); force (-2.209, 0.522, -1.419)
C2: at (-0.169, 2.061, 0.555); force (-0.048, 0.011, -0.045)
C3: at (0.884, 1.295, 0.233); force (-0.013, 0.017, 0.003)
C4: at (1.088, 0.559, -1.035); force (-0.015, -0.007, 0.005)
C5: at (-0.013, 0.363, -2.039); force (0.025, 0.002, -0.029)
C6: at (0.468, -0.814, -1.241); force (0.017, 0.003, -0.016)
C7: at (-0.408, -1.424, -0.207); force (-0.010, -0.019, -0.012)
C8: at (-0.977, -2.792, -0.460); force (0.027, 0.001, -0.013)
C9: at (0.098, -2.601, 0.577); force (0.015, -0.009, 0.009)
H10: at (-0.440, 4.370, 2.024); force (-0.029, 0.027, -0.017)
H11: at (-1.488, 2.440, 2.945); force (-0.040, -0.001, -0.013)
H12: at (0.814, 2.642, 2.916); force (2.311, -0.550, 1.496)
H13: at (-0.954, 2.187, -0.185); force (0.012, -0.013, -0.005)
H14: at (1.683, 1.175, 0.959); force (0.014, -0.006, 0.002)
H15: at (2.086, 0.658, -1.441); force (0.002, -0.001, -0.004)
H16: at (-0.992, 0.745, -1.788); force (-0.013, 0.006, 0.004)
H17: at (0.242, 0.425, -3.087); force (-0.006, -0.004, 0.028)
H18: at (1.098, -1.524, -1.763); force (-0.003, -0.002, 0.003)
H19: at (-1.043, -0.731, 0.326); force (-0.004, 0.011, 0.004)
H20: at (-1.979, -3.001, -0.118); force (-0.021, 0.000, 0.006)
H21: at (-0.700, -3.280, -1.384); force (-0.004, 0.007, 0.013)
H22: at (-0.181, -2.680, 1.617); force (-0.004, 0.003, 0.007)
H23: at (1.089, -2.962, 0.344); force (-0.006, 0.002, -0.007)

C=C(C)[C@@H]1CC[C@@H](CC#N)C1=O:

C1: at (1.523, -2.602, 0.430); force (-0.020, 0.037, 0.000)
C2: at (0.675, -1.958, -0.377); force (0.020, -0.042, 0.013)
C3: at (-0.138, -2.679, -1.412); force (0.012, 0.030, 0.012)
C4: at (0.497, -0.466, -0.328); force (0.009, 0.022, -0.032)
C5: at (1.447, 0.367, 0.532); force (0.009, -0.044, 0.068)
C6: at (0.731, 1.714, 0.665); force (-0.246, -1.717, 2.967)
C7: at (-0.721, 1.312, 0.911); force (-0.003, -0.030, 0.070)
C8: at (-1.807, 2.320, 0.546); force (-0.010, -0.001, -0.040)
C9: at (-1.676, 2.763, -0.844); force (-0.006, -0.023, 0.073)
N10: at (-1.526, 3.091, -1.942); force (0.013, 0.012, -0.046)
C11: at (-0.884, 0.002, 0.136); force (0.006, 0.010, 0.027)
O12: at (-1.945, -0.531, -0.064); force (-0.030, -0.019, -0.015)
H13: at (1.631, -3.675, 0.364); force (0.000, -0.007, -0.004)
H14: at (2.129, -2.090, 1.163); force (-0.005, -0.009, -0.008)
H15: at (0.095, -2.296, -2.407); force (0.001, -0.002, -0.007)
H16: at (-1.201, -2.514, -1.245); force (-0.011, 0.001, -0.001)
H17: at (0.068, -3.746, -1.394); force (0.003, -0.019, 0.002)
H18: at (0.560, -0.083, -1.359); force (-0.002, -0.007, 0.015)
H19: at (2.439, 0.450, 0.094); force (0.001, 0.008, -0.005)
H20: at (1.551, -0.087, 1.520); force (0.005, -0.010, -0.015)
H21: at (0.802, 2.224, -0.198); force (0.265, 1.852, -3.138)
H22: at (1.137, 2.336, 1.460); force (-0.009, -0.043, 0.054)
H23: at (-0.852, 1.050, 1.965); force (-0.013, -0.013, -0.002)
H24: at (-1.759, 3.194, 1.192); force (0.002, 0.014, 0.013)
H25: at (-2.786, 1.856, 0.668); force (0.012, 0.003, -0.002)